# Bonds broken and formed (computed, gas phase, 298.15 K, bond dissociation enthalpies in kJ/mol, ±2 kJ/mol)

NCc1cnn[nH]1 + hydrogen chloride (Cl) → ClCc1cnn[nH]1 + ammonia (N): ΔH 1.5 kJ/mol
  broken: C-N in NCc1cnn[nH]1 314.3, Cl-H in hydrogen chloride (Cl) 431.1
  formed: C-Cl in ClCc1cnn[nH]1 295.3, N-H in ammonia (N) 448.6

NCc1cnncn1 + chloromethane (CCl) → methylamine (CN) + ClCc1cnncn1: ΔH 14.8 kJ/mol
  broken: N-C in NCc1cnncn1 313.8, C-Cl in chloromethane (CCl) 349.7
  formed: N-C in methylamine (CN) 352.4, C-Cl in ClCc1cnncn1 296.3